Conformers (computed, isolated molecules, atoms numbered as in the SMILES, hydrogens last, from a machine-learned potential, ±0.004 eV)

CNC[C@](C)(n1nnc(Cl)n1)[C@](O)(Br)N(C)C

conformer	shape	energy above the lowest (eV)
1	C1-N2-C3-C4 -176°; N2-C3-C4-C5 -177°; C3-C4-N6-N7 175°; C3-C4-C12-O13 -171°; C4-C12-O13-H27 -49°; hydrogen bond N2-H···N11 2.28 Å; hydrogen bond O13-H···N7 1.92 Å	0.000
2	C1-N2-C3-C4 -176°; N2-C3-C4-C5 -155°; C3-C4-N6-N7 -36°; C3-C4-C12-O13 -41°; C4-C12-O13-H27 65°; hydrogen bond O13-H···N2 1.85 Å	0.022
3	C1-N2-C3-C4 90°; N2-C3-C4-C5 45°; C3-C4-N6-N7 125°; C3-C4-C12-O13 34°; C4-C12-O13-H27 63°; hydrogen bond O13-H···N11 2.15 Å	0.063
4	C1-N2-C3-C4 173°; N2-C3-C4-C5 -61°; C3-C4-N6-N7 -60°; C3-C4-C12-O13 28°; C4-C12-O13-H27 63°; hydrogen bond O13-H···N7 2.20 Å	0.108
5	C1-N2-C3-C4 82°; N2-C3-C4-C5 41°; C3-C4-N6-N7 138°; C3-C4-C12-O13 -84°; C4-C12-O13-H27 -70°	0.148

CNC[C@](C)(n1nnc(Cl)n1)[C@@](O)(Br)N(C)C

conformer	shape	energy above the lowest (eV)
1	C1-N2-C3-C4 174°; N2-C3-C4-C5 -62°; C3-C4-N6-N7 118°; C3-C4-C12-O13 55°; C4-C12-O13-H27 43°; hydrogen bond O13-H···N11 1.80 Å	0.000
2	C1-N2-C3-C4 167°; N2-C3-C4-C5 58°; C3-C4-N6-N7 119°; C3-C4-C12-O13 54°; C4-C12-O13-H27 44°; hydrogen bond O13-H···N11 1.85 Å	0.002
3	C1-N2-C3-C4 -163°; N2-C3-C4-C5 62°; C3-C4-N6-N7 142°; C3-C4-C12-O13 -61°; C4-C12-O13-H27 155°	0.154
4	C1-N2-C3-C4 143°; N2-C3-C4-C5 63°; C3-C4-N6-N7 -39°; C3-C4-C12-O13 -48°; C4-C12-O13-H27 92°	0.187

CNC[C@H](C)[C@H]1CC[C@H]2C[C@H]3CCC[C@@]231

conformer	shape	energy above the lowest (eV)
1	C1-N2-C3-C4 -177°; N2-C3-C4-C5 69°; C3-C4-C6-C7 -167°	0.000
2	C1-N2-C3-C4 -179°; N2-C3-C4-C5 -63°; C3-C4-C6-C7 -174°	0.016
3	C1-N2-C3-C4 -74°; N2-C3-C4-C5 -60°; C3-C4-C6-C7 -174°	0.025
4	C1-N2-C3-C4 176°; N2-C3-C4-C5 59°; C3-C4-C6-C7 179°	0.039
5	C1-N2-C3-C4 82°; N2-C3-C4-C5 -169°; C3-C4-C6-C7 176°	0.078

CNC[C@H](C)[C@H]1CC[C@@H]2C[C@@H]3CCC[C@@]321

conformer	shape	energy above the lowest (eV)
1	C1-N2-C3-C4 -180°; N2-C3-C4-C5 -69°; C3-C4-C6-C7 177°	0.000
2	C1-N2-C3-C4 178°; N2-C3-C4-C5 -70°; C3-C4-C6-C7 175°	0.017
3	C1-N2-C3-C4 177°; N2-C3-C4-C5 64°; C3-C4-C6-C7 -179°	0.030
4	C1-N2-C3-C4 -62°; N2-C3-C4-C5 -63°; C3-C4-C6-C7 176°	0.034
5	C1-N2-C3-C4 -176°; N2-C3-C4-C5 -175°; C3-C4-C6-C7 156°	0.071

CNC[C@H](C)[C@H]1CCCO1

conformer	shape	energy above the lowest (eV)
1	C1-N2-C3-C4 -176°; N2-C3-C4-C5 -160°; C3-C4-C6-C7 -175°; hydrogen bond N2-H···O10 2.11 Å	0.000
2	C1-N2-C3-C4 -173°; N2-C3-C4-C5 71°; C3-C4-C6-C7 -167°	0.023
3	C1-N2-C3-C4 -180°; N2-C3-C4-C5 -65°; C3-C4-C6-C7 -177°	0.032
4	C1-N2-C3-C4 176°; N2-C3-C4-C5 -177°; C3-C4-C6-C7 62°	0.047
5	C1-N2-C3-C4 69°; N2-C3-C4-C5 176°; C3-C4-C6-C7 62°	0.067

CNC[C@H](C)[C@@H]1CCCO1

conformer	shape	energy above the lowest (eV)
1	C1-N2-C3-C4 -179°; N2-C3-C4-C5 67°; C3-C4-C6-C7 -55°	0.000
2	C1-N2-C3-C4 175°; N2-C3-C4-C5 53°; C3-C4-C6-C7 -173°; hydrogen bond N2-H···O10 2.15 Å	0.004
3	C1-N2-C3-C4 180°; N2-C3-C4-C5 -59°; C3-C4-C6-C7 -61°	0.014
4	C1-N2-C3-C4 -176°; N2-C3-C4-C5 -168°; C3-C4-C6-C7 -169°	0.015
5	C1-N2-C3-C4 -179°; N2-C3-C4-C5 -67°; C3-C4-C6-C7 54°	0.019